Electron affinities of radicals, computed (isolated molecules, 298.15 K, machine-learned potential, ±0.5 kcal/mol)

radical	anion	electron affinity (kcal/mol)
O=C([CH]c1cccs1)NCCF	O=C([CH-]c1cccs1)NCCF	43.3
CN(C)[CH]S(=O)(=O)NCC(F)(F)F	CN(C)[CH-]S(=O)(=O)NCC(F)(F)F	43.9
CN(CC=O)C(=O)[CH]Br	CN(CC=O)C(=O)[CH-]Br	48.6
CN([CH]C=O)C(=O)CBr	CN([CH-]C=O)C(=O)CBr	54.1
O=C(Cc1cccs1)[N]CCF	O=C(Cc1cccs1)[N-]CCF	73.2
CN(C)CS(=O)(=O)[N]CC(F)(F)F	CN(C)CS(=O)(=O)[N-]CC(F)(F)F	80.0